Enthalpies of isomers (calculated, isolated molecules, 298.15 K)

C6H10FNO (±1.7 kJ/mol):

isomer	ΔH relative to the lowest isomer listed (kJ/mol)
CC(=O)[C@H]1CCN(F)C1	220
C=CN1CCO[C@H](F)C1	132
NC[C@H]1CC[C@H](F)C1=O	56
CC(=O)N1CC[C@H](F)C1	0

C7H10N2O2 (±0.9 kJ/mol):

isomer	ΔH relative to the lowest isomer listed (kJ/mol)
N#CNC(=O)[C@H]1CCC[C@H]1O	1
N#CNC(=O)[C@H]1CCC[C@@H]1O	0

C3H8BNO3S (±1.7 kJ/mol):

isomer	ΔH relative to the lowest isomer listed (kJ/mol)
C[S@](=O)C/N=C\B(O)O	198
O=C(CB(O)O)NCS	0

C10H11NO (±2 kJ/mol):

isomer	ΔH relative to the lowest isomer listed (kJ/mol)
C=C[C@H](Cc1ccccc1)N=O	244
C#CCCOCc1ccncc1	206
C#CC[C@H](CO)c1ccncc1	166
N#C[C@H](CO)Cc1ccccc1	0

C5H8O4S (±0.8 kJ/mol):

isomer	ΔH relative to the lowest isomer listed (kJ/mol)
CS(=O)(=O)[C@H]1C[C@H]1C(=O)O	15
CS(=O)(=O)[C@H]1C[C@@H]1C(=O)O	0

C12H17OP (±1 kJ/mol):

isomer	ΔH relative to the lowest isomer listed (kJ/mol)
Cc1ccc(CO/C=C\P(C)C)cc1	10
Cc1ccc(CO/C=C/P(C)C)cc1	0

C11H10ClFO2 (±3 kJ/mol):

isomer	ΔH relative to the lowest isomer listed (kJ/mol)
O=C(/C=C(\O)CCl)Cc1ccc(F)cc1	1
O=C(CF)CCC(=O)c1ccc(Cl)cc1	0

C13H22F3N3O2S (±4 kJ/mol):

isomer	ΔH relative to the lowest isomer listed (kJ/mol)
ON[C@H]1[C@H](OC(F)(F)F)CC[C@@H]2CNC[C@H]3NCSCC[C@@]231	155
CN(C)C(=O)N(C)N[C@]12CCC[C@@H]1C[C@H](OC(F)(F)F)CS2	0